Calculated geometry (isolated molecules, Å, at the energy minimum)

24
C8H14S2
H -1.1092 -1.6230 -2.6978
C -2.0639 0.6577 -1.5361
H 1.6354 -2.5451 3.1395
C -0.5898 -0.1260 0.3372
H 3.1116 1.4173 2.9532
H 0.5164 1.5624 -1.6222
S -0.3944 1.5030 1.1296
H -2.2241 0.6460 -2.6148
H 1.3270 -0.0056 -1.6331
H -2.9377 0.2092 -1.0598
H -1.4647 -0.5663 0.8224
C 1.9018 -0.3024 2.9446
C -0.7946 -0.1110 -1.1810
H -1.9941 1.6972 -1.2156
H -0.0443 -2.1399 -1.3875
H 1.4733 1.6580 3.5710
C 1.7568 -1.4949 3.0439
C 2.0654 1.1374 2.8214
H -1.7901 -2.0430 -1.1240
C 0.4025 0.5122 -1.8911
H 0.2659 0.4536 -2.9717
S 1.6147 1.7910 1.1784
H 0.2794 -0.7203 0.6149
C -0.9431 -1.5675 -1.6213

Structure: C#CCSSCC(C)(C)C